**Effects of one substituent, calculated (isolated molecules, 298.15 K, from a machine-learned potential, ±0.5 kcal/mol)**

Bond dissociation enthalpy:

substituent,molecule,product,bond dissociation enthalpy (kcal/mol)
4-nitrophenyl,C[Si](C)(C)C(Cl)Cc1ccc([N+](=O)[O-])cc1,C[Si](C)(C)[CH]Cl + [CH2]c1ccc([N+](=O)[O-])cc1,71.4
4-aminophenyl,C[Si](C)(C)C(Cl)Cc1ccc(N)cc1,C[Si](C)(C)[CH]Cl + [CH2]c1ccc(N)cc1,71.5
4-chlorophenyl,C[Si](C)(C)C(Cl)Cc1ccc(Cl)cc1,C[Si](C)(C)[CH]Cl + [CH2]c1ccc(Cl)cc1,71.7
4-(trifluoromethyl)phenyl,C[Si](C)(C)C(Cl)Cc1ccc(C(F)(F)F)cc1,C[Si](C)(C)[CH]Cl + [CH2]c1ccc(C(F)(F)F)cc1,71.9
dimethylamino,CN(C)CC(Cl)[Si](C)(C)C,[CH2]N(C)C + C[Si](C)(C)[CH]Cl,75.8
carbamoyl,C[Si](C)(C)C(Cl)CC(N)=O,C[Si](C)(C)[CH]Cl + [CH2]C(N)=O,81.2
methyl,CCC(Cl)[Si](C)(C)C,[CH2]C + C[Si](C)(C)[CH]Cl,83.4
H,CC(Cl)[Si](C)(C)C,[CH3] + C[Si](C)(C)[CH]Cl,84.0
chloromethyl,C[Si](C)(C)C(Cl)CCCl,C[Si](C)(C)[CH]Cl + [CH2]CCl,84.4
methoxymethyl,COCCC(Cl)[Si](C)(C)C,[CH2]COC + C[Si](C)(C)[CH]Cl,85.4

substituent,molecule,product,bond dissociation enthalpy (kcal/mol)
H,CC(C)(C)N1CCNCC1,CC(C)(C)N1[CH]CNCC1 + [H],91.8
isopropyl,CC(C)N1CCN(C(C)(C)C)CC1,CC(C)N1C[CH]N(C(C)(C)C)CC1 + [H],92.1
aminomethyl,CC(C)(C)N1CCN(CN)CC1,CC(C)(C)N1[CH]CN(CN)CC1 + [H],92.1
acetoxy,CC(=O)ON1CCN(C(C)(C)C)CC1,CC(=O)ON1C[CH]N(C(C)(C)C)CC1 + [H],92.2
cyclopropyl,CC(C)(C)N1CCN(C2CC2)CC1,CC(C)(C)N1[CH]CN(C2CC2)CC1 + [H],92.3
amino,CC(C)(C)N1CCN(N)CC1,CC(C)(C)N1[CH]CN(N)CC1 + [H],92.3
ethynyl,C#CN1CCN(C(C)(C)C)CC1,C#CN1C[CH]N(C(C)(C)C)CC1 + [H],92.4
dimethylamino,CN(C)N1CCN(C(C)(C)C)CC1,CN(C)N1C[CH]N(C(C)(C)C)CC1 + [H],92.5
vinyl,C=CN1CCN(C(C)(C)C)CC1,C=CN1C[CH]N(C(C)(C)C)CC1 + [H],92.5
methylthio,CSN1CCN(C(C)(C)C)CC1,CSN1C[CH]N(C(C)(C)C)CC1 + [H],92.5
methoxycarbonyl,COC(=O)N1CCN(C(C)(C)C)CC1,COC(=O)N1C[CH]N(C(C)(C)C)CC1 + [H],92.6
phenyl,CC(C)(C)N1CCN(c2ccccc2)CC1,CC(C)(C)N1[CH]CN(c2ccccc2)CC1 + [H],94.6

Hydration of the carbonyl group with O:

substituent,molecule,product,reaction enthalpy (kcal/mol)
acetamido,CC(=O)NCC(=O)COC(C)=O,CC(=O)NCC(O)(O)COC(C)=O,-12.1
cyano,CC(=O)OCC(=O)CC#N,CC(=O)OCC(O)(O)CC#N,-10.7
amino,CC(=O)OCC(=O)CN,CC(=O)OCC(O)(O)CN,-10.5
carbamoyl,CC(=O)OCC(=O)CC(N)=O,CC(=O)OCC(O)(O)CC(N)=O,-9.6
bromo,CC(=O)OCC(=O)CBr,CC(=O)OCC(O)(O)CBr,-9.5
nitroamino,CC(=O)OCC(=O)CN[N+](=O)[O-],CC(=O)OCC(O)(O)CN[N+](=O)[O-],-9.2
carboxy,CC(=O)OCC(=O)CC(=O)O,CC(=O)OCC(O)(O)CC(=O)O,-9.1
hydroxy,CC(=O)OCC(=O)CO,CC(=O)OCC(O)(O)CO,-9.0
fluoro,CC(=O)OCC(=O)CF,CC(=O)OCC(O)(O)CF,-8.9
methoxy,COCC(=O)COC(C)=O,COCC(O)(O)COC(C)=O,-8.7
4-fluorophenyl,CC(=O)OCC(=O)Cc1ccc(F)cc1,CC(=O)OCC(O)(O)Cc1ccc(F)cc1,-8.4
benzyl,CC(=O)OCC(=O)CCc1ccccc1,CC(=O)OCC(O)(O)CCc1ccccc1,-7.1